Relaxed molecules: calculated positions (bohr); atoms in no particular order

{"atoms": ["H", "H", "C", "C", "N", "Cl", "C", "O", "H", "C", "C", "H", "C", "H", "H", "F", "C", "C", "C", "F", "H", "H"],
 "positions": [[1.196, 1.046, 8.37], [1.095, -4.127, 0.642], [-1.054, 0.129, -5.236], [-0.072, 2.558, -5.316], [1.51, -0.358, 5.166], [-0.736, 4.478, -7.88], [0.212, -1.306, 3.363], [-0.021, 0.454, 7.165], [2.182, 5.372, -3.475], [-0.506, -1.403, -3.173], [1.01, -0.531, -1.209], [3.61, -2.1, 1.485], [1.439, 3.474, -3.376], [3.132, 2.626, 0.197], [-1.28, -3.292, -3.088], [-3.387, -3.482, 2.004], [1.6, -2.174, 1.051], [-2.629, -1.519, 3.48], [1.967, 1.922, -1.33], [-3.709, 0.602, 2.538], [-3.33, -1.827, 5.382], [-2.229, -0.545, -6.76]]}

Bonds of each atom but hydrogen, with their lengths:
C3: C4 2.621, C10 2.627, H22 2.039
C4: C3 2.621, Cl6 3.271, C13 2.624
N5: C7 2.415, O8 2.646
Cl6: C4 3.271
C7: N5 2.415, C17 2.833, C18 2.851
O8: H1 1.812, N5 2.646
C10: C3 2.627, C11 2.630, H15 2.043
C11: C10 2.630, C17 2.856, C19 2.636
C13: C4 2.624, H9 2.041, C19 2.622
F16: C18 2.570
C17: H2 2.058, C7 2.833, C11 2.856, H12 2.058
C18: C7 2.851, F16 2.570, F20 2.560, H21 2.050
C19: C11 2.636, C13 2.622, H14 2.046
F20: C18 2.560

Double bond: N5=C7
Aromatic bonds: C3:C4, C3:C10, C4:C13, C10:C11, C11:C19, C13:C19

SMILES: O/N=C(/Cc1ccc(Cl)cc1)C(F)F

Atoms in the order of the SMILES: O8, N5, C7, C17, C11, C19, C13, C4, Cl6, C3, C10, C18, F20, F16


{"atoms": ["C", "C", "O", "O", "H", "C", "H", "H", "H", "H", "H", "H", "C", "C", "F"],
 "positions": [[-0.125, 1.039, 0.359], [0.443, -3.643, 0.302], [0.331, 2.922, 2.078], [-0.971, 1.45, -1.708], [-1.954, -5.521, -2.305], [-0.144, 5.374, 1.224], [-0.398, 6.533, 2.897], [-1.755, 5.411, -0.044], [1.156, -5.118, -3.352], [1.031, -5.271, 1.401], [-0.938, -2.501, -3.347], [1.227, -1.319, 3.414], [0.564, -1.41, 1.486], [-0.379, -4.191, -2.336], [1.916, 6.246, -0.067]]}

Bonds of each atom but hydrogen, with their lengths:
C1: O3 2.590, O4 2.271, C13 2.783
C2: H10 2.050, C13 2.530, C14 2.817
O3: C1 2.590, C6 2.640
O4: C1 2.271
C6: O3 2.640, H7 2.051, H8 2.050, F15 2.583
C13: C1 2.783, C2 2.530, H12 2.041
C14: C2 2.817, H5 2.062, H9 2.061, H11 2.047
F15: C6 2.583

Double bonds: C1=O4, C2=C13

SMILES: C/C=C\C(=O)OCF

Atoms in the order of the SMILES: C14, C2, C13, C1, O4, O3, C6, F15


{"atoms": ["H", "H", "H", "H", "C", "H", "H", "C", "H", "H", "C", "H", "C", "H", "H", "H", "N", "C", "H", "H", "C", "C", "C", "H"],
 "positions": [[-2.906, -0.115, 6.057], [3.559, -1.406, -2.706], [-2.305, -2.26, 0.671], [4.356, 0.525, 1.508], [2.05, 1.998, -5.642], [-3.679, -5.473, 3.802], [0.392, 0.986, -6.396], [2.536, -0.258, 0.987], [3.747, 1.011, -6.255], [-0.252, 3.668, -0.036], [-2.473, -3.971, 4.47], [0.267, -1.369, -2.211], [-3.525, -1.348, 4.551], [-0.132, 5.477, -2.846], [-5.449, -1.06, 3.936], [-1.971, 2.67, -2.739], [2.009, 2.168, -2.908], [-1.59, -2.037, 2.568], [1.63, -0.804, 4.77], [-1.143, -4.51, 5.922], [2.037, -0.354, -1.795], [-0.205, 3.566, -2.089], [0.977, -0.995, 2.832], [2.069, 3.89, -6.452]]}

Bonds of each atom but hydrogen, with their lengths:
C5: H7 2.084, H9 2.057, N17 2.740, H24 2.058
C8: H4 2.049, C21 2.828, C23 2.525
C11: H6 2.039, C13 2.827, C18 2.853, H20 2.042
C13: H1 2.042, C11 2.827, H15 2.040, C18 2.855
N17: C5 2.740, C21 2.757, C22 2.744
C18: H3 2.040, C11 2.853, C13 2.855, C23 2.783
C21: H2 2.062, C8 2.828, H12 2.082, N17 2.757
C22: H10 2.056, H14 2.057, H16 2.084, N17 2.744
C23: C8 2.525, C18 2.783, H19 2.054

Double bond: C8=C23

SMILES: CN(C)C/C=C\C1CC1

Atoms in the order of the SMILES: C5, N17, C22, C21, C8, C23, C18, C13, C11


{"atoms": ["H", "H", "H", "C", "F", "H", "C", "F", "C", "C", "C", "H", "H", "C", "C", "O", "H", "H", "C", "N", "C", "H", "C"],
 "positions": [[-4.778, 0.007, 3.286], [-4.832, -2.342, 7.383], [3.803, 1.229, -5.928], [-1.179, -3.93, 6.737], [-1.205, -5.195, 8.928], [-2.83, 1.131, -0.589], [-3.187, -1.159, 3.829], [0.84, 6.683, -5.41], [-1.107, -1.347, 2.222], [2.622, 2.626, -4.968], [-1.141, 0.017, -0.176], [2.553, -2.977, 1.659], [2.484, -5.331, 5.775], [1.976, 4.74, -6.76], [0.299, 1.256, -4.038], [-1.658, 1.169, -5.211], [3.709, 3.327, -3.366], [3.665, 5.509, -7.647], [0.925, -4.155, 5.186], [0.688, -0.063, -1.749], [0.952, -2.851, 2.92], [0.644, 4.112, -8.193], [-3.242, -2.456, 6.11]]}

Bonds of each atom but hydrogen, with their lengths:
C4: F5 2.530, C19 2.624, C23 2.612
F5: C4 2.530
C7: H1 2.046, C9 2.635, C23 2.625
F8: C14 2.625
C9: C7 2.635, C11 2.759, C21 2.644
C10: H3 2.066, C14 2.846, C15 2.853, H17 2.059
C11: H6 2.065, C9 2.759, N20 2.414
C14: F8 2.625, C10 2.846, H18 2.057, H22 2.055
C15: C10 2.853, O16 2.283, N20 2.670
O16: C15 2.283
C19: C4 2.624, H13 2.040, C21 2.615
N20: C11 2.414, C15 2.670
C21: C9 2.644, H12 2.042, C19 2.615
C23: H2 2.040, C4 2.612, C7 2.625

Double bonds: C11=N20, C15=O16
Aromatic bonds: C4:C19, C4:C23, C7:C9, C7:C23, C9:C21, C19:C21

SMILES: O=C(CCF)/N=C/c1ccc(F)cc1

Atoms in the order of the SMILES: O16, C15, C10, C14, F8, N20, C11, C9, C7, C23, C4, F5, C19, C21


{"atoms": ["H", "C", "H", "Br", "C", "H", "H", "C", "B"],
 "positions": [[2.564, -1.773, 0.075], [0.901, 1.821, -0.266], [0.867, -1.337, -2.682], [-4.062, -0.875, 2.341], [0.92, 4.071, 0.082], [0.938, 6.054, 0.389], [-1.541, -4.642, 0.226], [0.835, -0.898, -0.657], [-1.423, -2.42, 0.493]]}

Bonds of each atom but hydrogen, with their lengths:
C2: C5 2.277, C8 2.748
Br4: B9 3.573
C5: C2 2.277, H6 2.007
C8: H1 2.071, C2 2.748, H3 2.072, B9 2.956
B9: Br4 3.573, H7 2.241, C8 2.956

Triple bond: C2#C5

SMILES: C#CCBBr

Atoms in the order of the SMILES: C5, C2, C8, B9, Br4


{"atoms": ["C", "N", "O", "C", "C", "C", "C", "N", "H", "H", "C", "H", "H", "C", "H", "H", "H", "H", "C", "H", "O", "C", "C", "H", "C", "C", "H", "C", "C", "H"],
 "positions": [[-1.38, -5.819, -3.331], [-0.181, -10.194, -4.33], [-2.431, -10.686, -4.506], [-0.258, 10.437, 3.4], [-0.551, 0.82, 1.567], [0.517, -7.591, -3.678], [2.609, -0.09, -1.805], [1.289, 11.155, 2.036], [-4.003, 5.859, 6.095], [4.47, -8.412, -3.77], [1.835, -2.678, -2.436], [0.072, 5.987, 2.01], [-1.67, 9.936, 7.033], [1.509, 1.469, -0.116], [5.667, -3.995, -2.691], [4.271, 0.595, -2.786], [-1.102, -1.149, 1.652], [-3.327, -6.37, -3.565], [3.056, -6.978, -3.465], [2.319, 3.339, 0.07], [1.529, -11.711, -4.659], [-2.203, 9.46, 5.098], [3.697, -4.511, -2.859], [-2.157, -1.946, -2.499], [-0.704, -3.363, -2.713], [-1.773, 2.454, 3.1], [-3.964, 10.462, 4.714], [-2.586, 6.655, 4.85], [-1.326, 5.153, 3.248], [-3.226, 1.708, 4.337]]}

Bonds of each atom but hydrogen, with their lengths:
C1: C6 2.619, H18 2.037, C25 2.621
N2: O3 2.310, C6 2.773, O21 2.309
O3: N2 2.310
C4: N8 2.184, C22 2.761
C5: C14 2.738, H17 2.046, C26 2.552
C6: C1 2.619, N2 2.773, C19 2.621
C7: C11 2.774, C14 2.548, H16 2.048
N8: C4 2.184
C11: C7 2.774, C23 2.647, C25 2.644
C14: C5 2.738, C7 2.548, H20 2.046
C19: C6 2.621, H10 2.037, C23 2.620
O21: N2 2.309
C22: C4 2.761, H13 2.063, H27 2.062, C28 2.842
C23: C11 2.647, H15 2.043, C19 2.620
C25: C1 2.621, C11 2.644, H24 2.041
C26: C5 2.552, C29 2.740, H30 2.049
C28: H9 2.047, C22 2.842, C29 2.532
C29: H12 2.045, C26 2.740, C28 2.532

Double bonds: N2=O21, C5=C26, C7=C14, C28=C29
Triple bond: C4#N8
Aromatic bonds: C1:C6, C1:C25, C6:C19, C11:C23, C11:C25, C19:C23

SMILES: N#CC/C=C/C=C\C=C/c1ccc([N+](=O)[O-])cc1

Atoms in the order of the SMILES: N8, C4, C22, C28, C29, C26, C5, C14, C7, C11, C25, C1, C6, N2, O21, O3, C19, C23